# Reaction enthalpies from bond strengths (computed, gas phase, 298.15 K, bond dissociation enthalpies in kcal/mol, from a machine-learned potential, ±0.4 kcal/mol)

NCC=NCO + [H][H] (hydrogen) -> CO (methanol) + N=CCN; broken C-N in NCC=NCO 75.0, H-H in [H][H] (hydrogen) 104.1; formed C-H in CO (methanol) 96.0, N-H in N=CCN 90.4; ΔH 179.1 - 186.4 = -7.3 kcal/mol